Isomers (calculated, isolated molecules, 298.15 K)

C6H16N2Si (±0.19 kcal/mol):

isomer	enthalpy above the lowest of these (kcal/mol)
CN(C)/C=C/N(C)C[SiH3]	0.0
CN(C)/C=C\N(C)C[SiH3]	1.0

C15H31F3N3P (±0.3 kcal/mol):

isomer	enthalpy above the lowest of these (kcal/mol)
C[C@@H](N(N)[C@]1(P(C)C)CCNC[C@@H](C(F)(F)F)C1)C(C)(C)C	0.0
C[C@@H](N(N)[C@]1(P(C)C)CCNC[C@H](C(F)(F)F)C1)C(C)(C)C	2.0
C[C@@H](N(N)[C@@]1(P(C)C)CCNC[C@H](C(F)(F)F)C1)C(C)(C)C	3.0
C[C@@H](N(N)[C@@]1(P(C)C)CCNC[C@@H](C(F)(F)F)C1)C(C)(C)C	6.1

C10H15N5O5 (±0.3 kcal/mol):

isomer	enthalpy above the lowest of these (kcal/mol)
O=[N+]([O-])[C@@H]1CCC[C@@H]2ONC[C@@H]2[C@H]1OCc1nnno1	0.0
O=[N+]([O-])[C@@H]1CCC[C@@H]2ONC[C@H]2[C@H]1OCc1nnno1	1.0
O=[N+]([O-])[C@@H]1CCC[C@@H]2ONC[C@H]2[C@@H]1OCc1nnno1	1.2
O=[N+]([O-])[C@@H]1CCC[C@@H]2ONC[C@@H]2[C@@H]1OCc1nnno1	1.4

C7H16BrNOSi (±0.5 kcal/mol):

isomer	enthalpy above the lowest of these (kcal/mol)
CC(=O)N[C@@H](Br)C[Si](C)(C)C	0.0
CO/C(CBr)=N/C[Si](C)(C)C	31.8